Geometry and vibrations (computed, gas phase, Å, at the energy minimum):

**C[C@]12SCC[C@H]1[C@H]1NCO[C@H]1[C@H]2S(=O)(=O)c1nnon1, C10H14N4O4S2**

34
C[C@]12SCC[C@H]1[C@H]1NCO[C@H]1[C@H]2S(=O)(=O)c1nnon1 C10H14N4O4S2
H 1.5762 1.0332 -2.6309
C -0.9601 -0.4232 -1.3155
H -1.4551 -1.0122 -2.0891
H -0.6909 -0.2195 3.2069
C -2.2502 2.2056 0.0379
N 4.3008 -0.3269 -0.0804
O 4.9962 -1.4889 -0.1010
N -0.3855 0.7730 -1.9401
C -2.9190 0.8537 -0.1794
C -1.3596 -0.5136 2.3991
H 0.7067 -1.3543 1.3477
H -0.1010 1.4258 -1.2138
H -2.3143 -1.1932 0.1008
C 3.1851 -0.6456 0.4951
H -1.3718 -1.6043 2.3345
C -1.8479 -0.2238 -0.0985
O 1.9767 0.8109 2.2526
N 4.2251 -2.4881 0.4813
O 1.9958 1.5496 -0.1178
H -2.3610 -0.1616 2.6409
C 0.2918 -1.1235 -0.7854
H 0.2091 -2.2090 -0.7293
O 1.3283 -0.7927 -1.6817
H -3.4402 0.8240 -1.1365
H -1.8420 2.6018 -0.8880
H 0.5992 -0.1885 -3.5116
S -0.9128 1.9305 1.2434
C 0.8175 0.2623 -2.5433
C -0.8935 0.0914 1.0799
N 3.1375 -1.9776 0.8451
C 0.4639 -0.5510 0.6505
H -3.6532 0.6828 0.6082
H -2.9354 2.9359 0.4615
S 1.8838 0.5169 0.8569

Harmonic vibrations (cm^-1): 36, 41, 50, 76, 133, 142, 178, 181, 186, 216, 222, 250, 259, 268, 279, 313, 316, 343, 380, 403, 445, 490, 510, 570, 593, 620, 648, 661, 690, 694, 716, 739, 744, 765, 836, 851, 864, 910, 912, 939, 948, 959, 963, 983, 1008, 1038, 1046, 1067, 1070, 1074, 1099, 1116, 1134, 1148, 1155, 1182, 1186, 1194, 1222, 1234, 1251, 1270, 1280, 1294, 1307, 1314, 1335, 1352, 1362, 1368, 1389, 1402, 1405, 1415, 1427, 1484, 1492, 1498, 1502, 1515, 1529, 1536, 3022, 3032, 3054, 3060, 3064, 3073, 3081, 3084, 3101, 3106, 3130, 3136, 3156, 3465
Zero-point energy: 163.8 kcal/mol
Entropy at 298.15 K (vibrations below 60 cm^-1 counted as 60): 550.9 J/(mol K)
Rotational constants (GHz): 0.615, 0.248, 0.224

**C[C@]12SCC[C@H]1[C@H]1NCO[C@@H]1[C@H]2S(=O)(=O)c1nnon1, C10H14N4O4S2**

34
C[C@]12SCC[C@H]1[C@H]1NCO[C@@H]1[C@H]2S(=O)(=O)c1nnon1 C10H14N4O4S2
N 0.2882 3.4784 1.7235
C -0.0495 -0.3113 0.9406
C 1.3415 2.5880 1.6990
C 0.9826 -2.0834 -2.5366
C -1.5118 -1.1067 2.4919
H -1.6794 1.3368 -1.9407
O -0.4734 -0.0919 2.2627
N 0.2562 3.9768 2.8723
C 0.2354 0.8218 -0.0141
H -0.5020 1.6218 0.0929
C 0.0419 0.1337 -1.4241
H 0.4271 -2.0919 -3.4746
H -0.5247 -3.2983 -1.5501
H 1.8331 -2.7551 -2.6267
O 2.8013 0.7329 0.6902
H -2.0311 -0.1623 0.2555
O 1.3012 3.4146 3.6136
S 1.7905 1.6365 0.2598
C 0.0834 -2.4131 -1.3582
C -0.7954 -1.1868 -1.1392
H -0.8427 0.6146 -3.3274
H 0.7074 -2.6099 -0.4852
C -1.2530 -0.9337 0.2826
H -1.6289 -1.2129 -1.8415
O 2.0086 2.5689 -0.7993
H -1.0209 -2.6743 1.2974
S 1.6119 -0.4200 -2.1975
H -1.2257 -1.7287 3.3357
H -0.1317 2.0018 -2.4939
C -0.7003 1.0835 -2.3552
H -2.4278 -0.5631 2.7120
N 1.9621 2.5319 2.8362
H 0.8076 -0.9942 0.9184
N -1.6818 -1.9046 1.2798

Harmonic vibrations (cm^-1): 23, 33, 46, 60, 109, 124, 140, 157, 170, 215, 220, 225, 265, 270, 292, 315, 324, 337, 381, 396, 433, 451, 515, 537, 560, 615, 629, 657, 664, 673, 697, 712, 729, 744, 818, 853, 873, 882, 900, 938, 946, 950, 986, 1010, 1025, 1041, 1051, 1058, 1072, 1082, 1114, 1126, 1156, 1162, 1170, 1186, 1191, 1203, 1211, 1228, 1250, 1259, 1283, 1297, 1304, 1312, 1332, 1378, 1384, 1392, 1406, 1411, 1415, 1430, 1436, 1479, 1487, 1491, 1498, 1503, 1532, 1535, 3005, 3020, 3021, 3048, 3054, 3061, 3069, 3077, 3100, 3104, 3126, 3132, 3139, 3495
Zero-point energy: 163.3 kcal/mol
Entropy at 298.15 K (vibrations below 60 cm^-1 counted as 60): 562.6 J/(mol K)
Rotational constants (GHz): 0.486, 0.260, 0.202

**CN(CC#N)C(=O)CC1CC1, C8H12N2O**

23
CN(CC#N)C(=O)CC1CC1 C8H12N2O
C 0.0223 -1.6184 -0.3222
H 2.0923 0.3115 -0.1116
H 0.1559 -3.8367 -0.2795
N 0.3971 1.5303 0.0248
O -1.5794 1.1538 -1.0059
C -1.3237 -2.1981 0.0029
H 1.1017 -0.3991 -1.7423
H 1.6317 0.7451 1.5414
H -1.0957 2.9427 0.1738
H -1.5211 -2.4821 1.0245
C 1.6937 1.1027 0.5111
H 0.7203 -1.5464 0.5010
C -0.1729 2.6823 0.6851
C -0.3232 -3.0076 -0.7764
C -0.4391 0.7886 -0.7753
H -0.5684 -0.7462 -2.1783
H -0.5061 -3.1520 -1.8309
N -0.6496 2.1588 3.2165
C 0.0917 -0.5086 -1.3464
H 2.3857 1.9443 0.4789
C -0.4647 2.4033 2.1019
H 0.5209 3.5219 0.6373
H -2.1693 -1.7901 -0.5305

Harmonic vibrations (cm^-1): 30, 49, 66, 78, 111, 156, 186, 273, 291, 325, 353, 378, 402, 455, 582, 604, 707, 774, 786, 819, 850, 913, 918, 952, 972, 1010, 1042, 1055, 1081, 1101, 1137, 1158, 1186, 1202, 1227, 1249, 1274, 1303, 1334, 1375, 1420, 1442, 1465, 1476, 1480, 1500, 1502, 1520, 1540, 1727, 2294, 3028, 3060, 3066, 3091, 3118, 3142, 3146, 3152, 3165, 3182, 3234, 3247
Zero-point energy: 121.2 kcal/mol
Entropy at 298.15 K (vibrations below 60 cm^-1 counted as 60): 453.3 J/(mol K)
Rotational constants (GHz): 1.785, 0.656, 0.623

**C(=C/n1cnnn1)/c1cnc2cnccc2c1, C11H8N6**

25
C(=C/n1cnnn1)/c1cnc2cnccc2c1 C11H8N6
N -0.3615 -2.5129 -1.5597
C -1.9681 -1.5796 0.0032
H 0.7891 2.8922 3.2870
C 0.2960 1.4357 0.2538
N -0.2485 -2.6916 -2.8956
N 1.7504 -2.5538 -2.0227
C -1.6299 -2.4641 -0.9385
C 0.1743 1.6458 1.6425
C -0.4132 0.3568 -0.3174
C 1.7635 3.3288 0.1959
H -1.8482 -0.7408 2.5360
C -1.1741 -0.4462 0.4985
C 1.1239 2.3209 -0.4742
N -0.5948 0.8659 2.4509
C 0.8812 -2.4391 -1.0507
H -2.3111 -3.2252 -1.2848
C -1.2354 -0.1265 1.8849
H 2.4075 4.0185 -0.3312
H 1.2532 2.1959 -1.5405
H 1.0983 -2.3117 -0.0064
C 0.8848 2.7295 2.2204
H -2.9423 -1.7203 0.4544
N 1.6512 3.5442 1.5362
N 1.0108 -2.7054 -3.1574
H -0.3573 0.1828 -1.3846

Harmonic vibrations (cm^-1): 11, 30, 55, 113, 132, 186, 206, 248, 299, 385, 403, 437, 468, 494, 542, 568, 614, 640, 662, 681, 690, 723, 766, 797, 805, 825, 848, 873, 930, 946, 953, 964, 968, 972, 996, 1005, 1031, 1055, 1108, 1149, 1167, 1189, 1202, 1224, 1246, 1263, 1303, 1305, 1348, 1392, 1406, 1429, 1443, 1461, 1481, 1513, 1518, 1604, 1635, 1662, 1705, 3152, 3176, 3176, 3180, 3186, 3203, 3228, 3293
Zero-point energy: 115.3 kcal/mol
Entropy at 298.15 K (vibrations below 60 cm^-1 counted as 60): 468.8 J/(mol K)
Rotational constants (GHz): 0.966, 0.304, 0.250

**C#CCC/N=C\CC=C, C8H11N**

20
C#CCC/N=C\CC=C C8H11N
H -0.1711 0.9390 -3.0621
H 0.7739 -0.0795 -0.9667
C 1.5326 -2.0642 1.3497
C -1.0836 2.9625 -0.7594
C -0.9179 -0.5822 0.8593
H -1.1950 3.8501 -0.1881
H -1.6705 -0.9411 1.5588
H -0.0132 -1.2425 -2.0339
H -1.7779 0.4102 -2.5701
H 0.7538 -2.5436 0.7718
C 1.4274 -0.7995 1.7545
C 0.2674 0.1168 1.4731
H 0.5967 0.9424 0.8399
N -1.1441 -0.8297 -0.3672
H 2.4076 -2.6497 1.5917
C -0.9687 1.9626 -1.4229
C -0.8057 0.7352 -2.1992
H 2.2350 -0.3626 2.3308
C -0.1902 -0.3950 -1.3719
H -0.0563 0.5705 2.4120

Harmonic vibrations (cm^-1): 44, 51, 80, 126, 170, 182, 309, 331, 360, 450, 536, 540, 583, 638, 650, 662, 830, 843, 888, 925, 946, 970, 1020, 1026, 1043, 1059, 1094, 1108, 1219, 1247, 1266, 1326, 1351, 1361, 1377, 1418, 1454, 1473, 1483, 1527, 1688, 1713, 2175, 3037, 3046, 3055, 3080, 3091, 3104, 3106, 3146, 3157, 3240, 3463
Zero-point energy: 105.9 kcal/mol
Entropy at 298.15 K (vibrations below 60 cm^-1 counted as 60): 414.3 J/(mol K)
Rotational constants (GHz): 2.843, 0.978, 0.857

**COC(=O)C(F)(F)[C@]12CCCC[C@@H]1CCC2, C12H18F2O2**

34
COC(=O)C(F)(F)[C@]12CCCC[C@@H]1CCC2 C12H18F2O2
C -0.4893 -1.9827 0.3362
C 0.9159 0.4417 -2.2336
H 1.2461 0.1507 -3.2331
H 2.7196 1.4785 0.5647
H 0.3988 -2.5541 0.6085
C 2.1101 0.9846 -1.4406
H -0.7430 -3.5626 -1.1464
O -0.9028 1.9413 1.9724
H -0.4625 -2.1231 -3.0050
F -2.3878 -0.1701 -0.2084
C -1.4012 0.7439 1.6778
F -1.1098 1.5481 -0.5177
C -0.7703 -1.5977 -2.1015
H 2.4661 1.9167 -1.8812
H 1.2167 -1.4712 -1.4232
H 1.1123 2.0378 0.1591
C 1.2125 -0.0489 0.7040
H -1.1653 -1.9990 1.1878
H -0.5170 3.2560 3.4490
H 2.9305 0.2647 -1.5233
C -1.1342 -2.5654 -0.9504
C -0.0278 -0.5596 -0.0372
H 1.9502 -0.8549 0.6683
H -2.0449 2.3523 3.6564
C 1.8019 1.2020 0.0429
H 1.0112 0.1349 1.7620
O -1.9127 -0.0065 2.4632
H 0.1518 1.2058 -2.3579
C -1.2161 0.3942 0.1887
C 0.3681 -0.7772 -1.5128
H -1.6157 -0.9614 -2.3598
H -0.4984 1.5456 3.9706
H -2.2117 -2.6554 -0.8401
C -1.0013 2.2913 3.3606

Harmonic vibrations (cm^-1): 42, 61, 105, 135, 153, 158, 193, 206, 222, 228, 269, 296, 312, 344, 357, 367, 396, 431, 458, 482, 526, 550, 599, 622, 689, 735, 773, 809, 828, 853, 856, 882, 915, 936, 941, 960, 989, 1024, 1032, 1079, 1079, 1093, 1104, 1113, 1141, 1148, 1167, 1184, 1186, 1194, 1222, 1230, 1237, 1246, 1281, 1289, 1300, 1331, 1334, 1341, 1345, 1361, 1372, 1378, 1389, 1395, 1420, 1480, 1491, 1495, 1497, 1501, 1503, 1507, 1509, 1515, 1525, 1811, 2959, 3014, 3027, 3046, 3048, 3056, 3062, 3067, 3069, 3072, 3076, 3103, 3104, 3118, 3119, 3133, 3152, 3187
Zero-point energy: 182.9 kcal/mol
Entropy at 298.15 K (vibrations below 60 cm^-1 counted as 60): 499.5 J/(mol K)
Rotational constants (GHz): 0.787, 0.514, 0.398